Conformers, computed (gas phase, atoms numbered as in the SMILES, hydrogens last, ±0.1 kcal/mol)

CC(=O)OCNCC(C)C

| conformer | shape | energy above the lowest (kcal/mol) |
| --- | --- | --- |
| 1 | C1-C2-O4-C5 -179°; C2-O4-C5-N6 71°; O4-C5-N6-C7 57°; C5-N6-C7-C8 172°; N6-C7-C8-C9 -64° | 0.00 |
| 2 | C1-C2-O4-C5 -177°; C2-O4-C5-N6 71°; O4-C5-N6-C7 67°; C5-N6-C7-C8 -74°; N6-C7-C8-C9 -59° | 0.13 |
| 3 | C1-C2-O4-C5 -178°; C2-O4-C5-N6 70°; O4-C5-N6-C7 58°; C5-N6-C7-C8 168°; N6-C7-C8-C9 60° | 0.48 |
| 4 | C1-C2-O4-C5 -180°; C2-O4-C5-N6 71°; O4-C5-N6-C7 61°; C5-N6-C7-C8 113°; N6-C7-C8-C9 62° | 1.54 |
| 5 | C1-C2-O4-C5 179°; C2-O4-C5-N6 179°; O4-C5-N6-C7 -62°; C5-N6-C7-C8 -169°; N6-C7-C8-C9 -62° | 1.76 |

COC(=O)N[C@@H](CC#N)C(=O)O

| conformer | shape | energy above the lowest (kcal/mol) |
| --- | --- | --- |
| 1 | C1-O2-C3-O4 -1°; O2-C3-N5-C6 174°; C3-N5-C6-C7 76°; N5-C6-C7-C8 64°; N5-C6-C10-O11 3° | 0.00 |
| 2 | C1-O2-C3-O4 0°; O2-C3-N5-C6 165°; C3-N5-C6-C7 147°; N5-C6-C7-C8 61°; N5-C6-C10-O11 1° | 1.55 |
| 3 | C1-O2-C3-O4 -1°; O2-C3-N5-C6 -180°; C3-N5-C6-C7 74°; N5-C6-C7-C8 61°; N5-C6-C10-O11 -177° | 1.63 |
| 4 | C1-O2-C3-O4 -1°; O2-C3-N5-C6 176°; C3-N5-C6-C7 76°; N5-C6-C7-C8 -172°; N5-C6-C10-O11 -13° | 1.73 |
| 5 | C1-O2-C3-O4 0°; O2-C3-N5-C6 -8°; C3-N5-C6-C7 80°; N5-C6-C7-C8 64°; N5-C6-C10-O11 1° | 2.71 |

CSCCc1cccc(C(F)(F)F)c1

| conformer | shape | energy above the lowest (kcal/mol) |
| --- | --- | --- |
| 1 | C1-S2-C3-C4 91°; S2-C3-C4-C5 -62°; C3-C4-C5-C6 100°; C8-C9-C10-F11 152° | 0.00 |
| 2 | C1-S2-C3-C4 -72°; S2-C3-C4-C5 -179°; C3-C4-C5-C6 88°; C8-C9-C10-F11 91° | 0.39 |
| 3 | C1-S2-C3-C4 72°; S2-C3-C4-C5 179°; C3-C4-C5-C6 89°; C8-C9-C10-F11 -149° | 0.50 |
| 4 | C1-S2-C3-C4 71°; S2-C3-C4-C5 179°; C3-C4-C5-C6 88°; C8-C9-C10-F11 -90° | 0.51 |
| 5 | C1-S2-C3-C4 180°; S2-C3-C4-C5 -180°; C3-C4-C5-C6 89°; C8-C9-C10-F11 31° | 0.66 |